## Calculated bond dissociation enthalpy by substituent (gas phase, 298.15 K, ±0.5 kcal/mol)

{"substituent": "acetyl", "molecule": "CC(=O)CC(C)OP(=O)(O)O", "product": "CC(=O)[CH]C(C)OP(=O)(O)O + [H]", "bond_dissociation_enthalpy_kcal_per_mol": 95.1}
{"substituent": "methoxycarbonyl", "molecule": "COC(=O)CC(C)OP(=O)(O)O", "product": "COC(=O)[CH]C(C)OP(=O)(O)O + [H]", "bond_dissociation_enthalpy_kcal_per_mol": 97.2}
{"substituent": "cyclopropyl", "molecule": "CC(CC1CC1)OP(=O)(O)O", "product": "CC([CH]C1CC1)OP(=O)(O)O + [H]", "bond_dissociation_enthalpy_kcal_per_mol": 97.2}
{"substituent": "aminomethyl", "molecule": "CC(CCN)OP(=O)(O)O", "product": "CC([CH]CN)OP(=O)(O)O + [H]", "bond_dissociation_enthalpy_kcal_per_mol": 99.6}
{"substituent": "H", "molecule": "CC(C)OP(=O)(O)O", "product": "[CH2]C(C)OP(=O)(O)O + [H]", "bond_dissociation_enthalpy_kcal_per_mol": 103.4}